Relaxed molecules, calculated positions (Å). Atoms in the order of the SMILES, hydrogens last

| atom | x (Å) | y (Å) | z (Å) |
| --- | --- | --- | --- |
| C1 | -3.474 | 0.281 | -0.274 |
| C2 | -2.283 | 0.564 | 0.257 |
| C3 | -1.567 | 1.860 | 0.023 |
| C4 | -1.581 | -0.424 | 1.150 |
| N5 | -0.242 | -0.734 | 0.664 |
| C6 | -0.176 | -1.434 | -0.605 |
| C7 | 0.822 | -0.183 | 1.298 |
| O8 | 0.739 | 0.440 | 2.346 |
| C9 | 2.188 | -0.371 | 0.659 |
| O10 | 2.157 | 0.278 | -0.624 |
| C11 | 3.270 | 0.133 | -1.353 |
| F12 | 3.117 | 0.802 | -2.479 |
| F13 | 4.358 | 0.589 | -0.730 |
| F14 | 3.514 | -1.150 | -1.657 |
| H15 | -3.998 | 0.997 | -0.892 |
| H16 | -3.956 | -0.670 | -0.095 |
| H17 | -2.171 | 2.539 | -0.575 |
| H18 | -0.622 | 1.692 | -0.496 |
| H19 | -1.323 | 2.340 | 0.971 |
| H20 | -1.461 | -0.010 | 2.150 |
| H21 | -2.152 | -1.351 | 1.215 |
| H22 | 0.802 | -1.875 | -0.758 |
| H23 | -0.396 | -0.772 | -1.443 |
| H24 | -0.915 | -2.234 | -0.593 |
| H25 | 2.912 | 0.118 | 1.304 |
| H26 | 2.441 | -1.424 | 0.538 |

Bonds of each atom but hydrogen, with their lengths:
C1: C2 1.334, H15 1.081, H16 1.081
C2: C1 1.334, C3 1.499, C4 1.505
C3: C2 1.499, H17 1.088, H18 1.091, H19 1.090
C4: C2 1.505, N5 1.458, H20 1.089, H21 1.091
N5: C4 1.458, C6 1.451, C7 1.356
C6: N5 1.451, H22 1.084, H23 1.090, H24 1.089
C7: N5 1.356, O8 1.222, C9 1.520
O8: C7 1.222
C9: C7 1.520, O10 1.438, H25 1.086, H26 1.090
O10: C9 1.438, C11 1.338
C11: O10 1.338, F12 1.319, F13 1.334, F14 1.341
F12: C11 1.319
F13: C11 1.334
F14: C11 1.341

Double bonds: C1=C2, C7=O8

SMILES: C=C(C)CN(C)C(=O)COC(F)(F)F


| atom | x (Å) | y (Å) | z (Å) |
| --- | --- | --- | --- |
| C1 | 1.169 | -1.730 | 1.259 |
| Si2 | 1.515 | -0.185 | 2.228 |
| O3 | 0.375 | 0.986 | 2.027 |
| C4 | 0.277 | 1.748 | 0.835 |
| C5 | -0.367 | 0.969 | -0.282 |
| C6 | -1.584 | 0.324 | -0.067 |
| C7 | -2.181 | -0.422 | -1.072 |
| C8 | -1.551 | -0.516 | -2.309 |
| Cl9 | -2.291 | -1.449 | -3.567 |
| C10 | -0.344 | 0.120 | -2.549 |
| C11 | 0.244 | 0.860 | -1.527 |
| H12 | 1.151 | -1.533 | 0.186 |
| H13 | 0.208 | -2.163 | 1.538 |
| H14 | 1.945 | -2.472 | 1.455 |
| H15 | 2.825 | 0.368 | 1.809 |
| H16 | 1.522 | -0.470 | 3.672 |
| H17 | -0.322 | 2.627 | 1.076 |
| H18 | 1.266 | 2.093 | 0.518 |
| H19 | -2.059 | 0.396 | 0.902 |
| H20 | -3.121 | -0.927 | -0.910 |
| H21 | 0.130 | 0.030 | -3.516 |
| H22 | 1.194 | 1.348 | -1.704 |

Bonds of each atom but hydrogen, with their lengths:
C1: Si2 1.856, H12 1.091, H13 1.090, H14 1.091
Si2: C1 1.856, O3 1.647, H15 1.482, H16 1.472
O3: Si2 1.647, C4 1.418
C4: O3 1.418, C5 1.506, H17 1.091, H18 1.094
C5: C4 1.506, C6 1.394, C11 1.391
C6: C5 1.394, C7 1.387, H19 1.082
C7: C6 1.387, C8 1.391, H20 1.079
C8: C7 1.391, Cl9 1.732, C10 1.385
Cl9: C8 1.732
C10: C8 1.385, C11 1.392, H21 1.081
C11: C5 1.391, C10 1.392, H22 1.083

Aromatic bonds: C5:C6, C5:C11, C6:C7, C7:C8, C8:C10, C10:C11

SMILES: C[SiH2]OCc1ccc(Cl)cc1


| atom | x (Å) | y (Å) | z (Å) |
| --- | --- | --- | --- |
| N1 | -3.041 | -3.048 | -1.147 |
| C2 | -2.247 | -2.472 | -0.530 |
| C3 | -1.274 | -1.788 | 0.259 |
| C4 | -0.524 | -0.782 | -0.234 |
| C5 | 0.473 | -0.107 | 0.620 |
| C6 | 1.627 | 0.439 | 0.051 |
| C7 | 2.596 | 1.046 | 0.839 |
| C8 | 2.399 | 1.130 | 2.210 |
| Cl9 | 3.591 | 1.899 | 3.198 |
| C10 | 1.250 | 0.619 | 2.800 |
| C11 | 0.295 | 0.004 | 2.003 |
| C12 | -0.642 | -0.370 | -1.663 |
| C13 | -1.964 | 0.098 | -2.203 |
| C14 | -0.840 | 1.075 | -2.020 |
| H15 | -1.147 | -2.146 | 1.270 |
| H16 | 1.773 | 0.382 | -1.018 |
| H17 | 3.492 | 1.454 | 0.397 |
| H18 | 1.104 | 0.714 | 3.866 |
| H19 | -0.611 | -0.366 | 2.461 |
| H20 | -0.036 | -0.954 | -2.345 |
| H21 | -2.231 | -0.207 | -3.202 |
| H22 | -2.788 | 0.149 | -1.508 |
| H23 | -0.919 | 1.777 | -1.202 |
| H24 | -0.338 | 1.453 | -2.897 |

Bonds of each atom but hydrogen, with their lengths:
N1: C2 1.159
C2: N1 1.159, C3 1.427
C3: C2 1.427, C4 1.348, H15 1.080
C4: C3 1.348, C5 1.476, C12 1.492
C5: C4 1.476, C6 1.398, C11 1.399
C6: C5 1.398, C7 1.389, H16 1.080
C7: C6 1.389, C8 1.388, H17 1.079
C8: C7 1.388, Cl9 1.729, C10 1.389
Cl9: C8 1.729
C10: C8 1.389, C11 1.388, H18 1.080
C11: C5 1.399, C10 1.388, H19 1.081
C12: C4 1.492, C13 1.503, C14 1.502, H20 1.083
C13: C12 1.503, C14 1.500, H21 1.078, H22 1.079
C14: C12 1.502, C13 1.500, H23 1.081, H24 1.079

Double bond: C3=C4
Triple bond: N1#C2
Aromatic bonds: C5:C6, C5:C11, C6:C7, C7:C8, C8:C10, C10:C11

SMILES: N#C/C=C(/c1ccc(Cl)cc1)C1CC1


| atom | x (Å) | y (Å) | z (Å) |
| --- | --- | --- | --- |
| C1 | -1.014 | -1.022 | 1.784 |
| C2 | -1.084 | -0.288 | 0.675 |
| C3 | 0.061 | 0.129 | -0.210 |
| C4 | 0.090 | 1.659 | -0.274 |
| C5 | 1.403 | -0.381 | 0.301 |
| C6 | -0.191 | -0.423 | -1.617 |
| H7 | -1.904 | -1.264 | 2.346 |
| H8 | -0.075 | -1.403 | 2.162 |
| H9 | -2.058 | 0.065 | 0.348 |
| H10 | 0.879 | 1.996 | -0.948 |
| H11 | -0.859 | 2.050 | -0.642 |
| H12 | 0.273 | 2.085 | 0.711 |
| H13 | 1.424 | -1.470 | 0.339 |
| H14 | 2.202 | -0.050 | -0.362 |
| H15 | 1.615 | 0.000 | 1.301 |
| H16 | 0.596 | -0.098 | -2.298 |
| H17 | -1.146 | -0.068 | -2.007 |
| H18 | -0.212 | -1.513 | -1.607 |

Bonds of each atom but hydrogen, with their lengths:
C1: C2 1.332, H7 1.080, H8 1.082
C2: C1 1.332, C3 1.506, H9 1.086
C3: C2 1.506, C4 1.532, C5 1.524, C6 1.532
C4: C3 1.532, H10 1.091, H11 1.090, H12 1.089
C5: C3 1.524, H13 1.090, H14 1.090, H15 1.091
C6: C3 1.532, H16 1.090, H17 1.091, H18 1.090

Double bond: C1=C2

SMILES: C=CC(C)(C)C